Calculated conformers of COC/C=C\C[N+](=O)[O-] (isolated molecules, atoms numbered as in the SMILES, hydrogens last, machine-learned potential, ±0.4 kJ/mol):

| conformer | shape | relative energy (kJ/mol) |
| --- | --- | --- |
| 1 | C1-O2-C3-C4 176°; O2-C3-C4-C5 143°; C4-C5-C6-N7 85°; C5-C6-N7-O8 -80° | 0.0 |
| 2 | C1-O2-C3-C4 72°; O2-C3-C4-C5 -122°; C4-C5-C6-N7 112°; C5-C6-N7-O8 -99° | 1.0 |
| 3 | C1-O2-C3-C4 178°; O2-C3-C4-C5 -6°; C4-C5-C6-N7 -129°; C5-C6-N7-O8 -60° | 1.3 |
| 4 | C1-O2-C3-C4 73°; O2-C3-C4-C5 -119°; C4-C5-C6-N7 -109°; C5-C6-N7-O8 -77° | 2.9 |